Bond lengths and angles, computed (gas phase, atoms numbered as in the SMILES, hydrogens last)

CC(=O)Nc1ccc(CCO)cc1:

| bond | length (Å) |
| --- | --- |
| C1-C2 | 1.511 |
| C2=O3 | 1.215 |
| C2-N4 | 1.371 |
| N4-C5 | 1.406 |
| C5:C6 | 1.396 |
| C6:C7 | 1.390 |
| C7:C8 | 1.394 |
| C8-C9 | 1.503 |
| C9-C10 | 1.525 |
| C10-O11 | 1.416 |
| C8:C12 | 1.395 |
| C12:C13 | 1.388 |
| C13:C5 | 1.395 |

| angle | value (degrees) |
| --- | --- |
| C1-C2-O3 | 122.3 |
| C1-C2-N4 | 113.8 |
| O3-C2-N4 | 124.0 |
| C2-N4-C5 | 128.7 |
| N4-C5-C6 | 123.5 |
| N4-C5-C13 | 117.2 |
| C6-C5-C13 | 119.3 |
| C5-C6-C7 | 119.2 |
| C6-C7-C8 | 122.2 |
| C7-C8-C9 | 121.0 |
| C7-C8-C12 | 117.7 |
| C9-C8-C12 | 121.2 |
| C8-C9-C10 | 111.4 |
| C9-C10-O11 | 112.3 |

CC(=O)Nc1ccc(Cc2ccccc2)cc1:

| bond | length (Å) |
| --- | --- |
| C1-C2 | 1.511 |
| C2=O3 | 1.215 |
| C2-N4 | 1.369 |
| N4-C5 | 1.407 |
| C5:C6 | 1.393 |
| C6:C7 | 1.393 |
| C7:C8 | 1.391 |
| C8-C9 | 1.512 |
| C9-C10 | 1.507 |
| C10:C11 | 1.392 |
| C11:C12 | 1.393 |
| C12:C13 | 1.389 |
| C13:C14 | 1.393 |
| C14:C15 | 1.388 |
| C8:C16 | 1.396 |
| C16:C17 | 1.384 |
| C17:C5 | 1.397 |
| C15:C10 | 1.396 |

| angle | value (degrees) |
| --- | --- |
| C1-C2-O3 | 122.1 |
| C1-C2-N4 | 113.9 |
| O3-C2-N4 | 124.0 |
| C2-N4-C5 | 128.8 |
| N4-C5-C6 | 123.7 |
| N4-C5-C17 | 117.0 |
| C6-C5-C17 | 119.3 |
| C5-C6-C7 | 119.1 |
| C6-C7-C8 | 122.2 |
| C7-C8-C9 | 121.1 |
| C7-C8-C16 | 117.9 |
| C9-C8-C16 | 121.0 |
| C8-C9-C10 | 113.2 |
| C9-C10-C11 | 121.1 |

CC(=O)Nc1ccc(OC(F)(F)F)cc1:

| bond | length (Å) |
| --- | --- |
| C1-C2 | 1.510 |
| C2=O3 | 1.215 |
| C2-N4 | 1.371 |
| N4-C5 | 1.405 |
| C5:C6 | 1.396 |
| C6:C7 | 1.387 |
| C7:C8 | 1.385 |
| C8-O9 | 1.394 |
| O9-C10 | 1.342 |
| C10-F11 | 1.319 |
| C10-F12 | 1.335 |
| C10-F13 | 1.335 |
| C8:C14 | 1.387 |
| C14:C15 | 1.389 |
| C15:C5 | 1.394 |

| angle | value (degrees) |
| --- | --- |
| C1-C2-O3 | 122.4 |
| C1-C2-N4 | 113.8 |
| O3-C2-N4 | 123.8 |
| C2-N4-C5 | 128.5 |
| N4-C5-C6 | 123.5 |
| N4-C5-C15 | 117.4 |
| C6-C5-C15 | 119.2 |
| C5-C6-C7 | 119.4 |
| C6-C7-C8 | 120.7 |
| C7-C8-O9 | 114.3 |
| C7-C8-C14 | 120.7 |
| O9-C8-C14 | 125.0 |
| C8-O9-C10 | 120.3 |
| O9-C10-F11 | 107.5 |

CC(=O)Oc1ccc(-c2ccccc2)cc1:

| bond | length (Å) |
| --- | --- |
| C1-C2 | 1.498 |
| C2=O3 | 1.198 |
| C2-O4 | 1.364 |
| O4-C5 | 1.392 |
| C5:C6 | 1.386 |
| C6:C7 | 1.388 |
| C7:C8 | 1.398 |
| C8-C9 | 1.479 |
| C9:C10 | 1.397 |
| C10:C11 | 1.390 |
| C11:C12 | 1.391 |
| C12:C13 | 1.391 |
| C13:C14 | 1.390 |
| C8:C15 | 1.396 |
| C15:C16 | 1.389 |
| C16:C5 | 1.384 |
| C14:C9 | 1.397 |

| angle | value (degrees) |
| --- | --- |
| C1-C2-O3 | 126.2 |
| C1-C2-O4 | 109.9 |
| O3-C2-O4 | 123.9 |
| C2-O4-C5 | 117.6 |
| O4-C5-C6 | 121.1 |
| O4-C5-C16 | 117.6 |
| C6-C5-C16 | 121.2 |
| C5-C6-C7 | 119.0 |
| C6-C7-C8 | 121.2 |
| C7-C8-C9 | 120.8 |
| C7-C8-C15 | 118.4 |
| C9-C8-C15 | 120.8 |
| C8-C9-C10 | 120.7 |
| C8-C9-C14 | 120.8 |

CC(=O)Oc1ccc(-c2ccco2)cc1:

| bond | length (Å) |
| --- | --- |
| C1-C2 | 1.498 |
| C2=O3 | 1.198 |
| C2-O4 | 1.364 |
| O4-C5 | 1.392 |
| C5:C6 | 1.388 |
| C6:C7 | 1.385 |
| C7:C8 | 1.399 |
| C8-C9 | 1.456 |
| C9:C10 | 1.363 |
| C10:C11 | 1.429 |
| C11:C12 | 1.355 |
| C12:O13 | 1.359 |
| C8:C14 | 1.396 |
| C14:C15 | 1.389 |
| C15:C5 | 1.383 |
| O13:C9 | 1.364 |

| angle | value (degrees) |
| --- | --- |
| C1-C2-O3 | 126.3 |
| C1-C2-O4 | 109.9 |
| O3-C2-O4 | 123.9 |
| C2-O4-C5 | 117.7 |
| O4-C5-C6 | 121.2 |
| O4-C5-C15 | 117.6 |
| C6-C5-C15 | 121.2 |
| C5-C6-C7 | 119.0 |
| C6-C7-C8 | 120.9 |
| C7-C8-C9 | 120.2 |
| C7-C8-C14 | 118.9 |
| C9-C8-C14 | 120.9 |
| C8-C9-C10 | 133.3 |
| C8-C9-O13 | 117.0 |

CC(=O)Oc1ccc(-c2ccncc2)cc1:

| bond | length (Å) |
| --- | --- |
| C1-C2 | 1.497 |
| C2=O3 | 1.198 |
| C2-O4 | 1.365 |
| O4-C5 | 1.390 |
| C5:C6 | 1.385 |
| C6:C7 | 1.389 |
| C7:C8 | 1.396 |
| C8-C9 | 1.477 |
| C9:C10 | 1.395 |
| C10:C11 | 1.389 |
| C11:N12 | 1.335 |
| N12:C13 | 1.335 |
| C13:C14 | 1.388 |
| C8:C15 | 1.397 |
| C15:C16 | 1.388 |
| C16:C5 | 1.387 |
| C14:C9 | 1.395 |

| angle | value (degrees) |
| --- | --- |
| C1-C2-O3 | 126.4 |
| C1-C2-O4 | 109.7 |
| O3-C2-O4 | 123.9 |
| C2-O4-C5 | 118.3 |
| O4-C5-C6 | 117.0 |
| O4-C5-C16 | 121.7 |
| C6-C5-C16 | 121.2 |
| C5-C6-C7 | 119.4 |
| C6-C7-C8 | 120.8 |
| C7-C8-C9 | 120.7 |
| C7-C8-C15 | 118.6 |
| C9-C8-C15 | 120.7 |
| C8-C9-C10 | 121.5 |
| C8-C9-C14 | 121.6 |